Bonds broken and formed (computed, isolated molecules, 298.15 K, bond dissociation enthalpies in kJ/mol, from a machine-learned potential, ±2 kJ/mol)

CC(=O)Nc1ccncc1Br + hydrogen bromide, Br -> CC(=O)Br + Nc1ccncc1Br
Broken: C-N in CC(=O)Nc1ccncc1Br 364.7, Br-H in hydrogen bromide, Br 364.7
Formed: C-Br in CC(=O)Br 290.0, N-H in Nc1ccncc1Br 404.2
ΔH = 729.4 - 694.2 = 35.2 kJ/mol